## Conformers of COc1cnnc(C(=O)N[C@]23CCC[C@H]2CCCCNC3)c1O, calculated (isolated molecules, atoms numbered as in the SMILES, hydrogens last, ±0.4 kJ/mol)

{"conformer": "1", "shape": "C1-O2-C3-C4 -1°; N6-C7-C8-O9 179°; C7-C8-N10-C11 178°; C8-N10-C11-C12 -58°; C7-C22-O23-H47 1°; hydrogen bond N10-H···N6 2.13 Å; hydrogen bond O23-H···O9 1.68 Å", "relative_energy_kj_per_mol": 0.0}
{"conformer": "2", "shape": "C1-O2-C3-C4 -147°; N6-C7-C8-O9 180°; C7-C8-N10-C11 178°; C8-N10-C11-C12 -58°; C7-C22-O23-H47 2°; hydrogen bond N10-H···N6 2.12 Å; hydrogen bond O23-H···O9 1.64 Å", "relative_energy_kj_per_mol": 4.4}
{"conformer": "3", "shape": "C1-O2-C3-C4 -145°; N6-C7-C8-O9 -178°; C7-C8-N10-C11 -173°; C8-N10-C11-C12 -75°; C7-C22-O23-H47 1°; hydrogen bond O23-H···O9 1.64 Å", "relative_energy_kj_per_mol": 5.2}
{"conformer": "4", "shape": "C1-O2-C3-C4 0°; N6-C7-C8-O9 -180°; C7-C8-N10-C11 -179°; C8-N10-C11-C12 -65°; C7-C22-O23-H47 0°; hydrogen bond N10-H···N6 2.14 Å; hydrogen bond O23-H···O9 1.68 Å", "relative_energy_kj_per_mol": 6.1}
{"conformer": "5", "shape": "C1-O2-C3-C4 0°; N6-C7-C8-O9 178°; C7-C8-N10-C11 173°; C8-N10-C11-C12 55°; C7-C22-O23-H47 1°; hydrogen bond N10-H···N20 2.22 Å; hydrogen bond O23-H···O9 1.67 Å", "relative_energy_kj_per_mol": 13.6}